# Computed reaction enthalpies from bond strengths (gas phase, 298.15 K, bond dissociation enthalpies in kJ/mol, ±3 kJ/mol)

C#Cc1cccc(S(=O)(=O)NCS(C)(=O)=O)c1 + Br (hydrogen bromide) -> CS(=O)(=O)CNS(=O)(=O)c1cccc(Br)c1 + C#C (acetylene); broken C-C in C#Cc1cccc(S(=O)(=O)NCS(C)(=O)=O)c1 584.3, Br-H in Br (hydrogen bromide) 364.7; formed C-Br in CS(=O)(=O)CNS(=O)(=O)c1cccc(Br)c1 340.9, C-H in C#C (acetylene) 557.2; ΔH 949.0 - 898.1 = 50.9 kJ/mol